Reaction enthalpies from bond strengths (computed, isolated molecules, 298.15 K, bond dissociation enthalpies in kJ/mol, machine-learned potential, ±2 kJ/mol)

C#CCC1CCCC1=O + OO (hydrogen peroxide) → C#CCC1CCC(O)C1=O + O (water)
Broken: C-H in C#CCC1CCCC1=O 382.6, O-O in OO (hydrogen peroxide) 209.5
Formed: C-O in C#CCC1CCC(O)C1=O 363.4, H-O in O (water) 496.4
ΔH = 592.1 - 859.8 = -267.7 kJ/mol